Computed enthalpies of isomers (gas phase, 298.15 K)

**C18H27N3S (±0.04 eV)**

isomer	enthalpy above the lowest of these (eV)
c1nc2c(cc1NC[C@]13CCCC[C@@H]1CCNC3)CCSC2	0.000
c1cc(CN[C@H]2CC[C@H]3SC[C@@H]4CCCC[C@H]4[C@@H]3C2)cnn1	0.955
C#C[C@H]1Cc2nc(C)sc2[C@@H]2C[C@H](N(C)CN(C)C)CC[C@@H]12	2.030
C#CC[C@](Cc1ccn[nH]1)([C@@H]1CCCC[C@H]1C)N1CCSC1	2.709

**C11H17N (±0.01 eV)**

isomer	enthalpy above the lowest of these (eV)
C[C@]12CCCCC[C@H]1[C@@H](C#N)C2	0.000
C[C@]12CCCCC[C@H]1[C@H](C#N)C2	0.019
C[C@]12CCCCC[C@@H]1[C@@H](C#N)C2	0.118
C[C@]12CCCCC[C@@H]1[C@H](C#N)C2	0.157

**C3H6F3O2PS (±0.009 eV)**

isomer	enthalpy above the lowest of these (eV)
C[S@](=O)[P@H]COC(F)(F)F	0.000
C[S@](=O)[P@@H]COC(F)(F)F	0.000

**C6H13BO2S (±0.02 eV)**

isomer	enthalpy above the lowest of these (eV)
OB(O)[C@H]1CCC[C@@H](S)C1	0.000
OB(O)CSC1CCCC1	0.191

**C12H22O (±0.02 eV)**

isomer	enthalpy above the lowest of these (eV)
CC(=O)[C@H]1CCCC[C@@H]1C(C)(C)C	0.000
CCO[C@@]12CCCC[C@H]1CCCC2	0.040
OCC[C@@]12CCCC[C@H]1CCCC2	0.056
O[C@H](C1CCCCC1)C1CCCC1	0.113
C1CCO[C@H]2CCCCC[C@H]2CC1	0.815
C=CO[C@H](/C=C/C(C)(C)C)C(C)C	1.478

**C18H30N2O2 (±0.04 eV)**

isomer	enthalpy above the lowest of these (eV)
O=C(NC1CCCC1)N[C@]12CCCC[C@@H]1C[C@H]1OCC[C@H]1C2	0.000
O=C(N[C@H]1CCN[C@H]2CCCC[C@@H]21)[C@]12CCCC[C@@H]1CCO2	0.238
CC(=O)[C@H]1CC[C@H]2[C@H]1CNC[C@H]2O[C@H]1CC[C@@H]2NCCC[C@@H]21	1.516

**C14H15F (±0.011 eV)**

isomer	enthalpy above the lowest of these (eV)
CC/C=C/C=C/C=C/c1ccc(F)cc1	0.000
CC/C=C/C=C\C=C\c1ccc(F)cc1	0.061
CC/C=C/C=C/C=C\c1ccc(F)cc1	0.099
CC/C=C/C=C\C=C/c1ccc(F)cc1	0.165

**C19H28N2O3 (±0.015 eV)**

isomer	enthalpy above the lowest of these (eV)
O=C(C1CCCC1)[C@]1(Cc2ncco2)C[C@H]2NCCCC[C@@H]2[C@H]1O	0.000
O=C(C1CCCC1)[C@]1(Cc2ncco2)C[C@H]2NCCCC[C@H]2[C@@H]1O	0.003
O=C(C1CCCC1)[C@]1(Cc2ncco2)C[C@H]2NCCCC[C@H]2[C@H]1O	0.025
O=C(C1CCCC1)[C@]1(Cc2ncco2)C[C@H]2NCCCC[C@@H]2[C@@H]1O	0.163